Calculated positions (Å), relaxed positions (Å), forces (eV/Å, ±0.009) and work on the way back, half of force times distance (eV), distorted molecules. Atoms in the order of the SMILES, hydrogens last

**N#C[C@@H](N)C(=O)NCc1ccc(C(F)(F)F)cc1**

atom	x (Å)	y (Å)	z (Å)	x0 (Å)	y0 (Å)	z0 (Å)	Fx (eV/Å)	Fy (eV/Å)	Fz (eV/Å)	work (eV)
N1	-3.538	-1.185	-3.334	-3.538	-1.185	-3.334	-0.029	0.011	0.027	0.000
C2	-2.561	-1.681	-2.965	-2.561	-1.681	-2.965	0.038	-0.017	-0.037	0.000
C3	-1.256	-2.257	-2.599	-1.256	-2.257	-2.599	0.369	0.029	-0.619	0.000
N4	-0.147	-1.722	-3.377	-0.147	-1.722	-3.377	-0.028	-0.045	-0.162	0.000
C5	-1.041	-2.103	-1.082	-1.041	-2.103	-1.082	12.477	1.363	-10.819	0.000
O6	-1.861	-2.192	-0.401	-1.973	-2.205	-0.308	-14.337	-1.574	11.772	1.361
N7	0.244	-1.914	-0.733	0.244	-1.914	-0.733	1.459	0.163	-0.204	0.000
C8	0.634	-1.746	0.656	0.634	-1.746	0.656	-0.030	0.012	-0.184	0.000
C9	0.640	-0.301	1.085	0.640	-0.301	1.085	-0.010	0.002	0.044	0.000
C10	1.838	0.374	1.298	1.838	0.374	1.298	-0.031	0.002	0.009	0.000
C11	1.841	1.713	1.673	1.841	1.713	1.673	-0.025	0.005	-0.008	0.000
C12	0.633	2.380	1.834	0.633	2.380	1.834	0.039	0.003	0.004	0.000
C13	0.633	3.837	2.190	0.633	3.837	2.190	0.012	-0.023	0.007	0.000
F14	0.673	4.611	1.095	0.673	4.611	1.095	0.001	0.009	-0.003	0.000
F15	1.691	4.170	2.937	1.691	4.170	2.937	-0.013	-0.002	-0.012	0.000
F16	-0.463	4.185	2.870	-0.463	4.185	2.870	-0.010	0.012	0.008	0.000
C17	-0.572	1.717	1.624	-0.572	1.717	1.624	-0.068	0.021	0.003	0.000
C18	-0.568	0.380	1.254	-0.568	0.380	1.254	0.069	-0.002	-0.010	0.000
H19	-1.309	-3.332	-2.773	-1.309	-3.332	-2.773	-0.001	-0.004	0.005	0.000
H20	-0.242	-0.719	-3.479	-0.242	-0.719	-3.479	0.012	-0.007	0.000	0.000
H21	-0.148	-2.115	-4.308	-0.148	-2.115	-4.308	0.008	0.041	-0.007	0.000
H22	0.902	-1.777	-1.482	0.902	-1.777	-1.482	0.060	0.015	0.096	0.000
H23	-0.078	-2.312	1.255	-0.078	-2.312	1.255	0.020	-0.008	0.047	0.000
H24	1.623	-2.181	0.789	1.623	-2.181	0.789	-0.015	-0.012	0.031	0.000
H25	2.777	-0.149	1.180	2.777	-0.149	1.180	0.013	-0.012	-0.003	0.000
H26	2.773	2.231	1.845	2.773	2.231	1.845	0.012	0.006	0.004	0.000
H27	-1.507	2.241	1.762	-1.507	2.241	1.762	0.021	-0.009	-0.004	0.000
H28	-1.500	-0.145	1.094	-1.500	-0.145	1.094	-0.012	0.018	0.015	0.000

Sum of the work: 1.361 eV. Energy above the relaxed shape: 1.156 eV

**CC(=O)CC(=O)OC(=O)CC(F)F**

atom	x (Å)	y (Å)	z (Å)	x0 (Å)	y0 (Å)	z0 (Å)	Fx (eV/Å)	Fy (eV/Å)	Fz (eV/Å)	work (eV)
C1	-0.294	2.071	-2.505	-0.264	2.064	-2.471	0.989	-0.528	0.545	0.026
C2	-0.452	0.913	-1.519	-0.472	0.911	-1.532	-0.784	1.832	-1.059	0.013
O3	0.221	-0.065	-1.615	0.202	-0.093	-1.577	0.651	-1.274	0.359	0.018
C4	-1.542	1.148	-0.489	-1.584	1.107	-0.513	-2.611	-3.215	-3.299	0.160
C5	-2.080	-0.140	0.118	-2.100	-0.152	0.132	-0.492	-0.263	0.436	0.010
O6	-3.235	-0.471	0.097	-3.247	-0.475	0.116	0.716	0.372	-0.188	-0.007
O7	-1.187	-1.021	0.702	-1.196	-1.023	0.712	0.124	0.323	-0.289	-0.002
C8	0.071	-0.609	1.108	0.046	-0.628	1.121	-1.090	-1.732	0.020	0.030
O9	0.295	0.504	1.453	0.327	0.492	1.440	0.700	0.434	0.052	0.008
C10	0.960	-1.849	1.140	0.974	-1.803	1.136	2.094	3.408	-1.114	0.095
C11	2.230	-1.497	1.938	2.215	-1.523	1.939	-1.358	-0.463	-0.870	0.016
F12	3.059	-2.543	1.796	3.091	-2.549	1.775	0.826	-0.304	0.067	0.013
F13	1.836	-1.466	3.225	1.904	-1.468	3.258	0.404	0.435	0.661	0.024
H14	-0.176	2.976	-1.912	-0.177	2.995	-1.911	0.051	0.222	-0.134	0.002
H15	-1.153	2.193	-3.141	-1.131	2.159	-3.126	-0.425	-0.062	-0.174	-0.005
H16	0.606	1.876	-3.109	0.627	1.899	-3.067	-0.443	0.216	0.236	0.003
H17	-1.227	1.756	0.225	-1.198	1.779	0.252	1.459	2.743	3.066	0.094
H18	-2.437	1.587	-0.997	-2.440	1.585	-0.985	0.851	-0.196	0.369	0.001
H19	0.513	-2.687	1.549	0.468	-2.681	1.533	-1.068	-1.453	0.877	0.013
H20	1.256	-2.057	0.106	1.243	-2.007	0.099	-0.209	0.016	0.110	0.001
H21	2.749	-0.564	1.645	2.713	-0.595	1.671	-0.387	-0.513	0.332	0.019

Sum of the work: 0.534 eV. Energy above the relaxed shape: 0.516 eV